Conformers of OB(O)[C@@H]1CC[C@@H]2NCC[C@@H]21, calculated (isolated molecules, atoms numbered as in the SMILES, hydrogens last, ±0.4 kJ/mol)

conformer	shape	energy above the lowest (kJ/mol)
1	H12-O1-B2-O3 0°; O1-B2-O3-H13 180°; O1-B2-C4-C5 177°	0.00
2	H12-O1-B2-O3 179°; O1-B2-O3-H13 179°; O1-B2-C4-C5 -2°	8.53
3	H12-O1-B2-O3 0°; O1-B2-O3-H13 0°; O1-B2-C4-C5 -177°	9.62
4	H12-O1-B2-O3 1°; O1-B2-O3-H13 0°; O1-B2-C4-C5 -172°	11.54